## Calculated conformers of O=C(O[C@@H]1COSC1)c1cn[nH]n1 (gas phase, atoms numbered as in the SMILES, hydrogens last, ±0.4 kJ/mol)

| conformer | shape | relative energy (kJ/mol) |
| --- | --- | --- |
| 1 | O1-C2-O3-C4 0°; C2-O3-C4-C5 -169°; O1-C2-C9-C10 2° | 0.0 |
| 2 | O1-C2-O3-C4 1°; C2-O3-C4-C5 -69°; O1-C2-C9-C10 -1° | 0.3 |
| 3 | O1-C2-O3-C4 -2°; C2-O3-C4-C5 -167°; O1-C2-C9-C10 -3° | 1.7 |
| 4 | O1-C2-O3-C4 -2°; C2-O3-C4-C5 -80°; O1-C2-C9-C10 176° | 2.5 |